Proton affinities (calculated, isolated molecules, 298.15 K, machine-learned potential, ±0.02 eV):

CC(=O)Oc1cocc1N

ion formed	atom	proton affinity (eV)
CC(=O)Oc1cocc1[NH3+]	N	9.357

CC(=O)CCC(C)(N)O

ion formed	atom	proton affinity (eV)
CC(=O)CCC(C)([NH3+])O	N	9.959

CCOC(=O)C(O)C(=O)O

ion formed	atom	proton affinity (eV)
CCOC(=[OH+])C(O)C(=O)O	O	8.667
CCOC(=O)C(O)C(O)=[OH+]	O	8.628
CCOC(=O)C([OH2+])C(=O)O	O	8.368

COC(=O)COC(=O)NCC(C)(C)C

ion formed	atom	proton affinity (eV)
COC(=O)COC(=[OH+])NCC(C)(C)C	O	9.428
COC(=O)C[OH+]C(=O)NCC(C)(C)C	O	8.346

C#Cc1ccc(S)cn1

ion formed	atom	proton affinity (eV)
C#Cc1ccc(S)c[nH+]1	N	9.602
C#Cc1ccc([SH2+])cn1	S	7.884

FC(F)(F)c1cnc(-c2ccccc2)cn1

ion formed	atom	proton affinity (eV)
FC(F)(F)c1c[nH+]c(-c2ccccc2)cn1	N	9.121
FC(F)(F)c1cnc(-c2ccccc2)c[nH+]1	N	8.971

NC(=O)N1CCC(c2ccccc2)CC1

ion formed	atom	proton affinity (eV)
NC(=[OH+])N1CCC(c2ccccc2)CC1	O	9.545